Computed conformers (gas phase, atoms numbered as in the SMILES, hydrogens last, from a machine-learned potential, ±0.004 eV)

**COC(=O)N1CC[C@]2(/C=N\O)CCC[C@H]3CCCC[C@]312**

conformer,shape,energy above the lowest (eV)
1,C1-O2-C3-O4 2°; O2-C3-N5-C6 28°; C7-C8-C9-N10 -70°; C9-N10-O11-H29 180°,0.000
2,C1-O2-C3-O4 5°; O2-C3-N5-C6 -155°; C7-C8-C9-N10 -70°; C9-N10-O11-H29 179°,0.077
3,C1-O2-C3-O4 1°; O2-C3-N5-C6 27°; C7-C8-C9-N10 -70°; C9-N10-O11-H29 180°,0.084

**COC(=O)N1CC[C@]2(Oc3oncc3Cl)CCC[C@@H]12**

conformer,shape,energy above the lowest (eV)
1,C1-O2-C3-O4 1°; O2-C3-N5-C6 -19°; C7-C8-O9-C10 -91°; C8-O9-C10-O11 48°,0.000
2,C1-O2-C3-O4 2°; O2-C3-N5-C6 -16°; C7-C8-O9-C10 -73°; C8-O9-C10-O11 3°,0.017
3,C1-O2-C3-O4 -2°; O2-C3-N5-C6 168°; C7-C8-O9-C10 -68°; C8-O9-C10-O11 -10°,0.019
4,C1-O2-C3-O4 -2°; O2-C3-N5-C6 167°; C7-C8-O9-C10 -77°; C8-O9-C10-O11 -85°,0.043
5,C1-O2-C3-O4 1°; O2-C3-N5-C6 -16°; C7-C8-O9-C10 -65°; C8-O9-C10-O11 -69°,0.048

**COC(=O)N1CC[C@H]2[C@@H](CO)CCC[C@H]2CSC1**

conformer,shape,energy above the lowest (eV)
1,C1-O2-C3-O4 1°; O2-C3-N5-C6 179°; C8-C9-C10-O11 75°; C9-C10-O11-H30 -178°; C7 on C8 axial; C10 on C9 equatorial; C16 on C15 equatorial,0.000
2,C1-O2-C3-O4 2°; O2-C3-N5-C6 179°; C8-C9-C10-O11 75°; C9-C10-O11-H30 74°; C7 on C8 axial; C10 on C9 equatorial; C16 on C15 equatorial,0.033
3,C1-O2-C3-O4 1°; O2-C3-N5-C6 -177°; C8-C9-C10-O11 -56°; C9-C10-O11-H30 60°; C7 on C8 axial; C10 on C9 equatorial; C16 on C15 equatorial,0.119
4,C1-O2-C3-O4 1°; O2-C3-N5-C6 -176°; C8-C9-C10-O11 -167°; C9-C10-O11-H30 62°; C7 on C8 axial; C10 on C9 equatorial; C16 on C15 equatorial,0.121
5,C1-O2-C3-O4 1°; O2-C3-N5-C6 -176°; C8-C9-C10-O11 80°; C9-C10-O11-H30 66°; C7 on C8 axial; C10 on C9 equatorial; C16 on C15 equatorial,0.161

**COC(=O)N1CC[C@@H]2[C@@H](CCC[C@H]2CO)CSC1**

conformer,shape,energy above the lowest (eV)
1,C1-O2-C3-O4 1°; O2-C3-N5-C6 177°; C12-C13-C14-O15 172°; C13-C14-O15-H37 47°; C7 on C8 axial; C16 on C9 equatorial; C14 on C13 axial,0.000
2,C1-O2-C3-O4 0°; O2-C3-N5-C6 -171°; C12-C13-C14-O15 -177°; C13-C14-O15-H37 179°; C7 on C8 axial; C16 on C9 equatorial; C14 on C13 axial,0.078
3,C1-O2-C3-O4 -1°; O2-C3-N5-C6 11°; C12-C13-C14-O15 -60°; C13-C14-O15-H37 -61°; C7 on C8 axial; C16 on C9 equatorial; C14 on C13 axial,0.100
4,C1-O2-C3-O4 -1°; O2-C3-N5-C6 11°; C12-C13-C14-O15 -63°; C13-C14-O15-H37 178°; C7 on C8 axial; C16 on C9 equatorial; C14 on C13 axial,0.102
5,C1-O2-C3-O4 0°; O2-C3-N5-C6 -171°; C12-C13-C14-O15 -65°; C13-C14-O15-H37 68°; C7 on C8 axial; C16 on C9 equatorial; C14 on C13 axial,0.111

**COC(=O)N1CC[C@H]2CNCC[C@H]2C1**

conformer,shape,energy above the lowest (eV)
1,C1-O2-C3-O4 -2°; O2-C3-N5-C6 9°; C7 on C8 axial; C14 on C13 equatorial,0.000
2,C1-O2-C3-O4 2°; O2-C3-N5-C6 -177°; C7 on C8 equatorial; C14 on C13 axial,0.257
3,C1-O2-C3-O4 -2°; O2-C3-N5-C6 2°; C7 on C8 axial; C14 on C13 equatorial,0.270
4,C1-O2-C3-O4 0°; O2-C3-N5-C6 2°; C7 on C8 equatorial; C14 on C13 axial,0.270

**COC(=O)N1CC[C@H]2CNCC[C@@H]2C1**

conformer,shape,energy above the lowest (eV)
1,C1-O2-C3-O4 2°; O2-C3-N5-C6 -170°; C7 on C8 equatorial; C14 on C13 equatorial,0.000
2,C1-O2-C3-O4 0°; O2-C3-N5-C6 -180°; C7 on C8 equatorial; C14 on C13 equatorial,0.004
3,C1-O2-C3-O4 1°; O2-C3-N5-C6 -178°; C7 on C8 equatorial; C14 on C13 equatorial,0.196
4,C1-O2-C3-O4 0°; O2-C3-N5-C6 2°; C7 on C8 equatorial; C14 on C13 equatorial,0.210
5,C1-O2-C3-O4 1°; O2-C3-N5-C6 -178°; C7 on C8 equatorial; C14 on C13 equatorial,0.224